Calculated positions (Å) and forces (kcal/mol/Å, ±0.2), distorted molecules. Atoms in the order of the SMILES, hydrogens last

**COC(=O)[C@@H](CC(=O)O)c1ccccc1**

Energy above the relaxed shape: 77.6 kcal/mol

Positions:
C1 -2.910 -0.215 2.074
O2 -1.773 0.385 1.389
C3 -0.764 -0.345 1.319
O4 -0.729 -1.434 1.558
C5 0.374 0.362 0.549
C6 1.764 -0.237 0.937
C7 2.053 -0.056 2.359
O8 1.280 0.553 3.239
O9 3.150 -0.689 2.801
C10 0.186 0.255 -1.061
C11 0.088 1.474 -1.675
C12 -0.045 1.411 -3.085
C13 -0.223 0.169 -3.734
C14 -0.144 -0.950 -2.913
C15 0.005 -0.839 -1.563
H16 -2.621 -0.439 3.059
H17 -3.716 0.700 2.064
H18 -3.316 -1.059 1.452
H19 0.344 1.425 0.823
H20 2.516 0.265 0.388
H21 1.684 -1.335 0.697
H22 3.263 -0.566 3.666
H23 0.239 2.453 -1.263
H24 -0.093 2.335 -3.660
H25 -0.416 0.101 -4.756
H26 -0.299 -1.931 -3.483
H27 -0.035 -1.811 -1.068

Forces:
C1 -55.8 62.3 -56.8
O2 -101.3 73.0 24.0
C3 89.0 153.3 -104.3
O4 14.5 -241.6 68.9
C5 17.6 9.9 -14.3
C6 -58.1 -18.8 -11.8
C7 -74.0 41.7 135.5
O8 79.3 -56.7 -99.4
O9 -14.2 -14.9 -143.7
C10 25.9 225.2 228.4
C11 11.9 9.3 -87.4
C12 -13.1 7.8 6.5
C13 16.5 17.5 61.2
C14 -26.3 -35.0 -97.2
C15 -26.5 -253.9 -100.9
H16 2.9 -14.5 25.0
H17 44.7 -56.8 3.8
H18 12.1 16.8 22.7
H19 1.8 -6.8 -4.1
H20 21.3 3.2 -19.5
H21 14.8 23.9 6.6
H22 8.3 22.8 126.1
H23 -0.9 -1.6 15.3
H24 0.4 -4.3 2.7
H25 -2.5 -2.3 -32.9
H26 6.8 27.9 32.5
H27 4.9 12.4 12.9

**Nc1ccc(/C=C\[C@@H]2C[C@H]2[N+](=O)[O-])cc1**

Energy above the relaxed shape: 14.8 kcal/mol

Positions:
N1 1.439 -3.332 2.634
C2 1.262 -2.554 1.485
C3 1.001 -1.170 1.656
C4 0.744 -0.373 0.552
C5 0.681 -0.941 -0.757
C6 0.407 -0.149 -1.924
C7 -0.397 0.976 -2.071
C8 -1.254 1.440 -0.953
C9 -2.301 2.548 -1.216
C10 -1.034 2.880 -0.451
N11 -1.168 3.059 1.048
O12 -2.094 2.476 1.547
O13 -0.332 3.738 1.541
C14 0.958 -2.275 -0.902
C15 1.194 -3.098 0.181
H16 1.773 -2.928 3.420
H17 1.952 -4.201 2.437
H18 1.034 -0.745 2.620
H19 0.614 0.688 0.689
H20 0.925 -0.444 -2.854
H21 -0.408 1.444 -2.982
H22 -1.530 0.775 -0.175
H23 -3.194 2.477 -0.675
H24 -2.316 2.980 -2.210
H25 -0.225 3.495 -0.814
H26 0.952 -2.762 -1.877
H27 1.394 -4.127 0.040

Forces:
N1 -11.0 -66.7 -83.1
C2 -15.0 17.8 3.3
C3 5.5 -20.9 -35.1
C4 -1.9 -17.4 -12.1
C5 -0.6 27.6 28.2
C6 -17.2 51.2 -45.6
C7 25.3 -77.1 76.1
C8 -6.9 53.7 -26.7
C9 58.0 -7.6 -10.1
C10 -17.0 -15.2 16.9
N11 -14.6 -24.8 -91.7
O12 -18.1 -8.4 32.9
O13 33.4 30.7 43.1
C14 -0.5 -30.6 -7.0
C15 9.8 20.4 35.5
H16 25.7 42.3 59.9
H17 -12.6 15.2 6.2
H18 1.3 9.5 22.5
H19 -1.2 2.4 -0.8
H20 -5.7 -0.3 13.0
H21 -5.0 27.1 -46.2
H22 -1.7 -14.4 9.7
H23 -22.9 1.8 14.8
H24 -4.6 -3.8 1.6
H25 -4.0 -1.3 -4.1
H26 -1.2 9.0 1.8
H27 2.4 -20.1 -3.1

**C=C/C=C(\C(=O)OC)C(=O)C(C)(C)C**

Energy above the relaxed shape: 83.6 kcal/mol

Positions:
C1 1.750 -4.185 -0.707
C2 1.064 -3.237 -0.054
C3 1.222 -1.838 -0.398
C4 0.604 -0.779 0.161
C5 -0.322 -0.905 1.312
O6 -0.997 -1.860 1.600
O7 -0.291 0.225 2.044
C8 -1.164 0.222 3.179
C9 0.936 0.589 -0.368
O10 2.096 0.918 -0.489
C11 0.242 1.697 -0.903
C12 -0.097 2.834 -0.096
C13 0.138 1.780 -2.351
C14 -1.580 0.923 -0.770
H15 2.435 -3.931 -1.506
H16 1.642 -5.230 -0.457
H17 0.374 -3.497 0.734
H18 1.928 -1.619 -1.192
H19 -2.198 0.112 2.857
H20 -0.912 -0.597 3.847
H21 -1.012 1.178 3.666
H22 0.901 3.259 -0.179
H23 -0.817 3.545 -0.504
H24 -0.323 2.679 0.958
H25 0.079 0.859 -2.933
H26 -0.585 2.487 -2.757
H27 1.139 2.194 -2.459
H28 -1.635 -0.062 -1.236
H29 -2.281 1.576 -1.291
H30 -1.920 0.839 0.260

Forces:
C1 0.7 -0.1 -0.6
C2 0.0 0.8 1.1
C3 1.9 2.1 -2.2
C4 -11.0 7.9 -3.7
C5 -2.5 3.1 1.1
O6 1.3 -0.3 -0.5
O7 0.9 -1.1 0.0
C8 -0.7 0.1 -0.6
C9 58.9 -4.5 9.8
O10 68.6 -25.6 11.4
C11 -274.5 -100.4 9.0
C12 46.4 55.9 19.8
C13 54.8 26.2 -35.6
C14 15.9 4.5 -0.1
H15 -0.2 0.0 0.2
H16 -0.2 0.2 0.0
H17 -0.3 0.0 0.3
H18 -0.3 -0.2 -0.3
H19 0.5 0.1 -0.1
H20 0.2 -0.1 0.2
H21 0.0 -0.1 0.0
H22 6.0 38.6 21.1
H23 2.3 -9.4 -6.6
H24 2.7 -9.6 -5.0
H25 0.8 -2.4 11.6
H26 0.2 -0.6 11.0
H27 10.8 8.0 -40.2
H28 5.2 -0.7 -1.6
H29 7.2 5.8 -2.3
H30 4.5 1.9 2.6

**CP(C)/C=C/OCS**

Energy above the relaxed shape: 141.8 kcal/mol

Positions:
C1 -1.726 -1.968 0.884
P2 -0.316 -1.708 -0.095
C3 -1.179 -1.713 -1.889
C4 0.399 -0.089 -0.044
C5 1.622 0.069 -0.003
O6 2.472 1.296 0.290
C7 1.407 2.371 0.065
S8 0.492 2.746 1.744
H9 -2.291 -0.867 0.829
H10 -2.306 -2.703 0.810
H11 -1.214 -1.813 1.986
H12 -1.984 -0.759 -1.777
H13 -0.582 -1.407 -2.740
H14 -1.783 -2.676 -1.827
H15 -0.337 0.720 -0.250
H16 2.237 -0.563 0.248
H17 2.039 3.210 -0.086
H18 0.791 2.429 -0.566
H19 1.526 3.236 2.291

Forces:
C1 89.0 267.1 108.2
P2 53.8 -75.7 -99.1
C3 -57.8 55.2 75.2
C4 -200.0 26.6 -23.9
C5 88.4 180.7 21.4
O6 -142.2 -7.5 -67.2
C7 251.1 16.6 282.1
S8 -24.0 -30.6 -60.2
H9 10.2 -66.0 3.4
H10 -100.7 -139.1 -18.5
H11 -36.7 -22.1 -52.6
H12 38.7 -57.8 -8.0
H13 5.4 -19.8 -0.5
H14 22.2 29.0 -21.0
H15 15.6 -6.1 9.8
H16 136.5 -167.5 41.2
H17 10.7 21.9 2.5
H18 -201.2 -24.4 -214.0
H19 41.0 19.7 21.0

**C=C(Cl)CO/C=C\[S@@](C)=O**

Energy above the relaxed shape: 40.9 kcal/mol

Positions:
C1 2.276 1.237 -0.388
C2 1.557 2.248 0.065
Cl3 2.046 3.785 0.105
C4 0.184 2.011 0.724
O5 -0.268 0.692 0.540
C6 -0.845 0.298 -0.716
C7 -0.838 -0.937 -1.068
S8 -0.107 -2.298 -0.143
C9 -1.391 -2.485 1.174
O10 -0.093 -3.494 -1.050
H11 1.970 0.172 -0.487
H12 3.301 1.443 -0.905
H13 0.176 2.248 1.738
H14 -0.511 2.673 0.234
H15 -1.231 1.169 -1.286
H16 -1.313 -1.264 -1.926
H17 -1.510 -1.555 1.536
H18 -1.169 -3.329 1.629
H19 -2.391 -2.680 0.420

Forces:
C1 61.0 -21.1 -50.6
C2 -47.2 -82.4 25.3
Cl3 25.1 76.6 0.6
C4 6.3 -6.2 -71.8
O5 -18.5 -34.8 -19.8
C6 28.7 107.1 56.4
C7 5.5 -60.3 22.2
S8 21.9 -3.9 -1.9
C9 -76.7 8.3 -188.4
O10 -12.8 20.7 15.9
H11 -3.0 26.5 12.4
H12 -44.8 -5.2 26.5
H13 4.3 2.3 40.4
H14 -8.8 13.0 -4.3
H15 3.9 -19.8 5.7
H16 -18.6 -12.5 -38.3
H17 -4.8 63.7 50.1
H18 22.2 -78.7 65.6
H19 56.1 6.8 54.1

**COCCOC(=O)/C=C/C#N**

Energy above the relaxed shape: 111.3 kcal/mol

Positions:
C1 1.991 0.977 2.987
O2 1.527 0.099 1.890
C3 0.027 -0.146 2.073
C4 -0.543 -0.879 1.036
O5 -0.483 -0.037 -0.224
C6 -0.702 -0.616 -1.191
O7 -1.158 -1.741 -1.370
C8 -0.666 0.261 -2.307
C9 -0.878 -0.254 -3.615
C10 -1.060 0.637 -4.720
N11 -0.953 1.250 -5.702
H12 1.423 1.892 3.014
H13 3.047 0.951 2.728
H14 1.804 0.610 3.991
H15 -0.521 0.986 2.196
H16 -0.181 -0.710 3.155
H17 -1.334 -1.115 1.291
H18 0.179 -1.780 0.856
H19 -0.390 1.205 -2.226
H20 -1.305 -1.183 -3.822

Forces:
C1 -5.8 -37.7 -32.1
O2 -77.2 1.8 42.4
C3 53.4 110.2 126.2
C4 345.0 30.8 -155.1
O5 59.0 107.2 316.0
C6 -98.4 -152.5 -251.1
O7 13.5 -16.3 22.2
C8 -14.1 -92.8 -151.6
C9 -19.0 70.2 68.6
C10 32.3 2.5 -7.5
N11 -10.9 1.9 4.1
H12 8.8 19.2 -17.4
H13 -0.8 23.3 13.8
H14 4.1 -21.9 1.3
H15 33.5 -67.8 -7.1
H16 15.0 30.3 -63.6
H17 -323.7 -97.9 72.1
H18 -39.6 31.9 -0.3
H19 25.3 96.2 12.1
H20 -0.3 -38.7 6.9

**C=C(C)C/C=C/CC(C)=O**

Energy above the relaxed shape: 57.2 kcal/mol

Positions:
C1 3.027 1.613 0.607
C2 1.774 1.538 0.152
C3 0.615 2.137 0.888
C4 1.447 0.822 -1.136
C5 0.531 -0.219 -1.058
C6 -0.557 -0.684 -1.302
C7 -1.322 -1.941 -1.004
C8 -2.496 -1.608 -0.098
C9 -2.203 -1.531 1.377
O10 -3.597 -1.392 -0.552
H11 3.850 1.180 0.055
H12 3.258 2.112 1.538
H13 0.934 2.606 1.816
H14 0.122 2.892 0.271
H15 -0.135 1.379 1.117
H16 0.850 1.475 -1.778
H17 2.376 0.596 -1.663
H18 1.205 -1.207 -0.307
H19 -1.084 0.075 -1.871
H20 -1.725 -2.374 -1.918
H21 -0.665 -2.662 -0.517
H22 -3.041 -1.088 1.904
H23 -1.293 -0.956 1.552
H24 -2.026 -2.539 1.756

Forces:
C1 -1.0 -1.1 -3.2
C2 -4.3 -4.3 4.0
C3 0.3 0.3 -0.3
C4 13.7 83.2 -32.0
C5 231.4 -132.2 159.3
C6 -197.4 -20.0 -74.3
C7 10.0 0.9 2.1
C8 -1.4 2.7 1.6
C9 0.4 0.0 -0.7
O10 0.9 -0.9 -0.1
H11 0.1 -0.8 0.3
H12 -0.5 0.7 -0.7
H13 0.0 -0.4 -0.3
H14 -0.1 0.0 -0.1
H15 -0.2 -0.5 0.3
H16 13.2 29.1 -7.9
H17 -5.7 -7.7 0.6
H18 -34.0 51.6 -37.8
H19 -28.9 -2.8 -11.1
H20 1.4 2.1 -0.3
H21 2.0 0.5 0.5
H22 -0.3 0.1 -0.1
H23 0.3 -0.3 0.0
H24 0.3 0.0 0.1

**CC(C)[C@@](N)(C#N)CC=O**

Energy above the relaxed shape: 9.9 kcal/mol

Positions:
C1 0.484 -2.118 -0.766
C2 -0.449 -1.024 -0.111
C3 -0.763 -1.408 1.359
C4 0.165 0.372 -0.253
N5 1.489 0.465 0.327
C6 0.220 0.664 -1.730
N7 0.299 0.819 -2.876
C8 -0.734 1.445 0.383
C9 -0.248 2.854 0.196
O10 0.838 3.190 -0.268
H11 1.332 -2.257 -0.167
H12 -0.069 -3.032 -0.758
H13 0.766 -1.845 -1.800
H14 -1.389 -1.012 -0.681
H15 -1.499 -0.802 1.734
H16 0.217 -1.304 1.949
H17 -1.075 -2.411 1.421
H18 1.919 1.315 0.182
H19 2.113 -0.272 -0.077
H20 -1.723 1.326 -0.015
H21 -0.789 1.237 1.456
H22 -0.985 3.615 0.548

Forces:
C1 -38.8 38.4 -12.5
C2 9.0 -27.9 -2.4
C3 89.2 4.1 -23.9
C4 4.5 21.8 -14.3
N5 -1.5 -86.4 5.7
C6 -0.5 -3.8 1.0
N7 -1.3 0.4 4.6
C8 23.7 -14.7 2.0
C9 17.1 18.7 -6.7
O10 -36.0 -12.6 15.5
H11 31.3 -4.3 18.1
H12 -6.2 -15.4 -5.0
H13 -3.4 -4.8 12.7
H14 4.4 0.7 2.2
H15 -38.6 33.9 27.1
H16 -35.7 -1.4 -14.1
H17 -8.8 -29.0 -0.4
H18 17.8 52.1 -12.0
H19 -19.5 22.5 12.7
H20 -16.2 5.3 -4.8
H21 0.3 4.7 -1.0
H22 9.4 -2.4 -4.4